Electron affinities of radicals (calculated, isolated molecules, 298.15 K, from a machine-learned potential, ±0.5 kcal/mol)

{"radical": "C=CC([CH]C(=O)O)OC=CC=O", "anion": "C=CC([CH-]C(=O)O)OC=CC=O", "electron_affinity_kcal_per_mol": 66.1}
{"radical": "C=CC(CC([O])=O)OC=CC=O", "anion": "C=CC(CC(=O)[O-])OC=CC=O", "electron_affinity_kcal_per_mol": 93.8}